Computed geometry and vibrations of C1C[C@H]2C[C@H]2[C@@H](NC[C@@H]2C[C@H]3CNCS[C@H]3O2)C1, C14H24N2OS (gas phase, Å, at the energy minimum)

42
C1C[C@H]2C[C@H]2[C@@H](NC[C@@H]2C[C@H]3CNCS[C@H]3O2)C1
C -2.85 -1.90 -2.23
C -2.41 -3.29 -1.78
C -1.24 -3.24 -0.81
C 0.17 -3.22 -1.32
C -0.40 -1.99 -0.69
C -0.72 -0.78 -1.53
N 0.51 -0.19 -2.09
C 1.53 0.22 -1.15
C 1.18 1.30 -0.14
C 2.42 1.82 0.61
C 1.92 1.96 2.05
C 1.22 3.30 2.24
N 0.40 3.43 3.43
C -0.69 2.49 3.44
S -0.18 0.73 3.49
C 0.96 0.77 2.10
O 0.27 0.82 0.86
C -1.65 -1.10 -2.70
H -3.33 -1.38 -1.39
H -3.59 -1.98 -3.02
H -2.13 -3.87 -2.66
H -3.24 -3.81 -1.31
H -1.39 -3.77 0.12
H 0.31 -3.20 -2.39
H 0.93 -3.77 -0.78
H -0.06 -1.75 0.31
H -1.24 -0.07 -0.88
H 0.26 0.59 -2.68
H 1.88 -0.66 -0.60
H 2.39 0.57 -1.73
H 0.66 2.12 -0.66
H 2.79 2.75 0.20
H 3.22 1.08 0.55
H 2.72 1.83 2.79
H 0.57 3.49 1.38
H 1.98 4.09 2.25
H 0.96 3.31 4.26
H -1.31 2.63 4.32
H -1.30 2.64 2.55
H 1.53 -0.16 2.19
H -1.97 -0.16 -3.16
H -1.10 -1.65 -3.46

Vibrational wavenumbers, cm⁻¹: 24, 27, 45, 65, 91, 123, 163, 174, 196, 239, 273, 284, 312, 319, 354, 371, 396, 405, 437, 446, 467, 509, 558, 575, 619, 672, 690, 698, 732, 763, 785, 791, 814, 846, 856, 878, 885, 911, 913, 923, 942, 945, 960, 979, 982, 995, 1020, 1046, 1050, 1050, 1073, 1083, 1092, 1114, 1117, 1127, 1142, 1147, 1162, 1175, 1186, 1200, 1213, 1221, 1230, 1245, 1253, 1287, 1291, 1294, 1298, 1316, 1338, 1342, 1344, 1356, 1361, 1375, 1377, 1379, 1388, 1396, 1403, 1404, 1406, 1427, 1470, 1473, 1489, 1490, 1496, 1498, 1502, 1504, 1510, 1513, 2979, 2993, 3020, 3023, 3023, 3025, 3029, 3034, 3043, 3067, 3068, 3070, 3073, 3077, 3084, 3090, 3100, 3132, 3135, 3159, 3171, 3224, 3504, 3515
Zero-point energy: 235.5 kcal/mol
Entropy at 298.15 K (vibrations below 60 cm^-1 counted as 60): 541.8 J/(mol K)
Rotational constants (GHz): 0.733, 0.204, 0.185